Conformers, calculated (isolated molecules, atoms numbered as in the SMILES, hydrogens last, ±0.004 eV)

**O=C(Oc1ncns1)[C@@]12CCOC[C@@H]1CCCO2**

conformer: shape | energy above the lowest (eV)
1: O1-C2-O3-C4 1°; C2-O3-C4-N5 -180°; O1-C2-C9-C10 3° | 0.000
2: O1-C2-O3-C4 0°; C2-O3-C4-N5 -180°; O1-C2-C9-C10 -46° | 0.042
3: O1-C2-O3-C4 2°; C2-O3-C4-N5 178°; O1-C2-C9-C10 162° | 0.066
4: O1-C2-O3-C4 -1°; C2-O3-C4-N5 179°; O1-C2-C9-C10 -157° | 0.123
5: O1-C2-O3-C4 4°; C2-O3-C4-N5 86°; O1-C2-C9-C10 -126° | 0.185

**O=C(Oc1ncns1)[C@@]12CCOC[C@H]1CCCO2**

1: O1-C2-O3-C4 0°; C2-O3-C4-N5 180°; O1-C2-C9-C10 59°; C2 on C9 axial; O18 on C9 equatorial; C15 on C14 equatorial; C2 on C9 axial; C10 on C9 equatorial; C13 on C14 equatorial | 0.000
2: O1-C2-O3-C4 -10°; C2-O3-C4-N5 -75°; O1-C2-C9-C10 -106°; C2 on C9 axial; O18 on C9 equatorial; C15 on C14 equatorial; C2 on C9 axial; C10 on C9 equatorial; C13 on C14 equatorial | 0.067
3: O1-C2-O3-C4 6°; C2-O3-C4-N5 79°; O1-C2-C9-C10 -110°; C2 on C9 axial; O18 on C9 equatorial; C15 on C14 equatorial; C2 on C9 axial; C10 on C9 equatorial; C13 on C14 equatorial | 0.072
4: O1-C2-O3-C4 2°; C2-O3-C4-N5 179°; O1-C2-C9-C10 -149° | 0.096

**COC/N=C(/Cc1ccc(N)cc1)OC**

1: C1-O2-C3-N4 -66°; O2-C3-N4-C5 -174°; N4-C5-C6-C7 -105°; C5-C6-C7-C8 41°; C9-C10-N11-H25 26° | 0.000
2: C1-O2-C3-N4 -66°; O2-C3-N4-C5 -174°; N4-C5-C6-C7 107°; C5-C6-C7-C8 141°; C9-C10-N11-H25 156° | 0.002
3: C1-O2-C3-N4 -66°; O2-C3-N4-C5 -176°; N4-C5-C6-C7 105°; C5-C6-C7-C8 -43°; C9-C10-N11-H25 -155° | 0.002
4: C1-O2-C3-N4 -66°; O2-C3-N4-C5 -176°; N4-C5-C6-C7 105°; C5-C6-C7-C8 138°; C9-C10-N11-H25 -156° | 0.005
5: C1-O2-C3-N4 -180°; O2-C3-N4-C5 178°; N4-C5-C6-C7 104°; C5-C6-C7-C8 -43°; C9-C10-N11-H25 -156° | 0.085

**COC/N=C(\Cc1ccc(N)cc1)OC**

1: C1-O2-C3-N4 -64°; O2-C3-N4-C5 -60°; N4-C5-C6-C7 103°; C5-C6-C7-C8 70°; C9-C10-N11-H25 28° | 0.000
2: C1-O2-C3-N4 -64°; O2-C3-N4-C5 -56°; N4-C5-C6-C7 99°; C5-C6-C7-C8 62°; C9-C10-N11-H25 27° | 0.002
3: C1-O2-C3-N4 -63°; O2-C3-N4-C5 -60°; N4-C5-C6-C7 104°; C5-C6-C7-C8 70°; C9-C10-N11-H25 -157° | 0.003
4: C1-O2-C3-N4 -66°; O2-C3-N4-C5 -161°; N4-C5-C6-C7 -70°; C5-C6-C7-C8 125°; C9-C10-N11-H25 156° | 0.016
5: C1-O2-C3-N4 67°; O2-C3-N4-C5 74°; N4-C5-C6-C7 84°; C5-C6-C7-C8 57°; C9-C10-N11-H25 -156° | 0.022

**O=CCC(=S)c1ccc([N+](=O)[O-])cc1**

1: O1-C2-C3-C4 -115°; C2-C3-C4-S5 -85°; C3-C4-C6-C7 162°; C8-C9-N10-O11 -180° | 0.000
2: O1-C2-C3-C4 -9°; C2-C3-C4-S5 -96°; C3-C4-C6-C7 163°; C8-C9-N10-O11 0° | 0.056

**CSc1cnc(F)c(NN)c1**

1: C1-S2-C3-C4 -3°; C6-C8-N9-N10 160°; C8-N9-N10-H17 -37° | 0.000
2: C1-S2-C3-C4 -178°; C6-C8-N9-N10 -159°; C8-N9-N10-H17 95° | 0.024
3: C1-S2-C3-C4 107°; C6-C8-N9-N10 160°; C8-N9-N10-H17 82° | 0.026
4: C1-S2-C3-C4 -112°; C6-C8-N9-N10 -161°; C8-N9-N10-H17 95° | 0.028
5: C1-S2-C3-C4 -51°; C6-C8-N9-N10 -52°; C8-N9-N10-H17 -32° | 0.146